Computed geometry (gas phase, Å, at the energy minimum):

29
C10H13NO4S
H 0.111 -2.317 -3.460
H -1.246 4.494 1.037
H 1.655 -2.385 -4.360
N -0.231 -1.424 -0.699
O 3.325 -1.942 -2.092
C -1.016 3.602 1.603
H 1.184 -2.935 -0.523
H -0.455 2.549 4.766
H 1.298 -3.606 -3.097
O -0.412 0.002 1.093
O 1.671 -0.154 -2.600
H -0.989 2.369 -0.146
C -0.571 1.242 1.651
H 0.166 0.596 -0.805
H -0.984 4.613 3.494
C -0.870 2.391 0.926
C -0.869 3.670 2.980
C 1.165 -2.574 -3.407
S 1.968 -1.515 -2.249
H -0.192 0.391 3.572
C -1.225 -2.343 -0.888
C -0.533 -0.082 -0.316
O -1.032 -3.503 -1.176
C 1.137 -1.862 -0.697
C -0.571 2.510 3.693
C -0.422 1.300 3.036
H -2.226 -1.909 -0.767
H -1.553 0.152 -0.627
H 1.717 -1.331 0.057

Structure: CS(=O)(=O)CN(C=O)COc1ccccc1